Conformers, calculated (gas phase, atoms numbered as in the SMILES, hydrogens last, ±0.4 kJ/mol):

**C[C@@H](c1ccncc1)[C@@H]([C@H](NO)Oc1ccccn1)S(N)(=O)=O**

conformer,shape,ΔE (kJ/mol)
1,C1-C2-C3-C4 9°; C1-C2-C9-C10 -44°; C2-C9-C10-N11 -52°; C9-C10-N11-O12 -180°; C10-N11-O12-H35 -126°; hydrogen bond N11-H···N19 2.17 Å,0.00
2,C1-C2-C3-C4 -124°; C1-C2-C9-C10 49°; C2-C9-C10-N11 -170°; C9-C10-N11-O12 62°; C10-N11-O12-H35 120°; hydrogen bond N11-H···O22 2.02 Å,0.27
3,C1-C2-C3-C4 30°; C1-C2-C9-C10 -50°; C2-C9-C10-N11 -144°; C9-C10-N11-O12 -178°; C10-N11-O12-H35 -117°,0.38
4,C1-C2-C3-C4 110°; C1-C2-C9-C10 -40°; C2-C9-C10-N11 -159°; C9-C10-N11-O12 61°; C10-N11-O12-H35 122°; hydrogen bond N11-H···O22 2.14 Å,5.50
5,C1-C2-C3-C4 -160°; C1-C2-C9-C10 -37°; C2-C9-C10-N11 -52°; C9-C10-N11-O12 -66°; C10-N11-O12-H35 -52°; hydrogen bond N21-H···N19 2.17 Å,7.76

**C[C@@H](c1ccncc1)[C@H]([C@H](NO)Oc1ccccn1)S(N)(=O)=O**

conformer,shape,ΔE (kJ/mol)
1,C1-C2-C3-C4 62°; C1-C2-C9-C10 179°; C2-C9-C10-N11 -84°; C9-C10-N11-O12 140°; C10-N11-O12-H35 51°; hydrogen bond O12-H···N19 1.84 Å,0.00
2,C1-C2-C3-C4 40°; C1-C2-C9-C10 -54°; C2-C9-C10-N11 92°; C9-C10-N11-O12 178°; C10-N11-O12-H35 -119°; hydrogen bond N21-H···N19 2.03 Å,1.14
3,C1-C2-C3-C4 27°; C1-C2-C9-C10 51°; C2-C9-C10-N11 161°; C9-C10-N11-O12 -45°; C10-N11-O12-H35 -115°; hydrogen bond N11-H···O22 2.09 Å,7.89
4,C1-C2-C3-C4 29°; C1-C2-C9-C10 -61°; C2-C9-C10-N11 -61°; C9-C10-N11-O12 176°; C10-N11-O12-H35 -129°; hydrogen bond N11-H···O23 2.14 Å,9.30
5,C1-C2-C3-C4 58°; C1-C2-C9-C10 -178°; C2-C9-C10-N11 74°; C9-C10-N11-O12 149°; C10-N11-O12-H35 45°; hydrogen bond O12-H···N19 1.84 Å,11.41

**NCC(=C=O)CCl**

conformer,shape,ΔE (kJ/mol)
1,H8-N1-C2-C3 73°; N1-C2-C3-C4 -121°; C2-C3-C6-Cl7 72°,0.00
2,H8-N1-C2-C3 -53°; N1-C2-C3-C4 123°; C2-C3-C6-Cl7 -65°,2.06
3,H8-N1-C2-C3 55°; N1-C2-C3-C4 103°; C2-C3-C6-Cl7 73°,2.59
4,H8-N1-C2-C3 82°; N1-C2-C3-C4 131°; C2-C3-C6-Cl7 -61°,7.60
5,H8-N1-C2-C3 180°; N1-C2-C3-C4 129°; C2-C3-C6-Cl7 93°,8.81

**CN(/C=C/CC(=O)O)CCCl**

conformer,shape,ΔE (kJ/mol)
1,C1-N2-C3-C4 -6°; C3-C4-C5-C6 107°; C4-C5-C6-O7 -112°; C5-C6-O8-H19 -178°; C1-N2-C9-C10 -71°,0.00
2,C1-N2-C3-C4 7°; C3-C4-C5-C6 114°; C4-C5-C6-O7 83°; C5-C6-O8-H19 177°; C1-N2-C9-C10 70°,0.43
3,C1-N2-C3-C4 8°; C3-C4-C5-C6 129°; C4-C5-C6-O7 17°; C5-C6-O8-H19 -178°; C1-N2-C9-C10 61°,1.83
4,C1-N2-C3-C4 3°; C3-C4-C5-C6 -107°; C4-C5-C6-O7 111°; C5-C6-O8-H19 178°; C1-N2-C9-C10 83°,2.03
5,C1-N2-C3-C4 164°; C3-C4-C5-C6 126°; C4-C5-C6-O7 10°; C5-C6-O8-H19 -179°; C1-N2-C9-C10 -86°,2.53

**CCOc1nn[nH]c1N(C(N)=O)C(=O)Nc1ccnnn1**

conformer,shape,ΔE (kJ/mol)
1,C1-C2-O3-C4 -174°; C2-O3-C4-N5 -9°; N7-C8-N9-C10 -44°; C8-N9-C10-N11 -167°; N9-C10-N11-H28 -177°; hydrogen bond N11-H···O14 1.86 Å,0.00
2,C1-C2-O3-C4 74°; C2-O3-C4-N5 16°; N7-C8-N9-C10 121°; C8-N9-C10-N11 9°; N9-C10-N11-H28 175°; hydrogen bond N15-H···O12 1.77 Å,2.49
3,C1-C2-O3-C4 -177°; C2-O3-C4-N5 -10°; N7-C8-N9-C10 -116°; C8-N9-C10-N11 4°; N9-C10-N11-H28 -22°; hydrogen bond N15-H···O12 1.77 Å,3.23
4,C1-C2-O3-C4 79°; C2-O3-C4-N5 1°; N7-C8-N9-C10 -47°; C8-N9-C10-N11 -166°; N9-C10-N11-H28 -175°; hydrogen bond N11-H···O14 1.85 Å,3.24
5,C1-C2-O3-C4 -81°; C2-O3-C4-N5 1°; N7-C8-N9-C10 51°; C8-N9-C10-N11 171°; N9-C10-N11-H28 173°; hydrogen bond N11-H···O14 1.86 Å,3.26

**Nc1ccc(CCc2ccc([N+](=O)[O-])cc2)cc1**

conformer,shape,ΔE (kJ/mol)
1,H19-N1-C2-C3 156°; C4-C5-C6-C7 97°; C5-C6-C7-C8 -62°; C6-C7-C8-C9 -88°; C10-C11-N12-O13 179°,0.00
2,H19-N1-C2-C3 156°; C4-C5-C6-C7 -96°; C5-C6-C7-C8 62°; C6-C7-C8-C9 87°; C10-C11-N12-O13 -1°,0.07
3,H19-N1-C2-C3 157°; C4-C5-C6-C7 -96°; C5-C6-C7-C8 60°; C6-C7-C8-C9 82°; C10-C11-N12-O13 0°,0.12
4,H19-N1-C2-C3 -28°; C4-C5-C6-C7 79°; C5-C6-C7-C8 60°; C6-C7-C8-C9 -94°; C10-C11-N12-O13 178°,0.14